Electron affinities of radicals (calculated, gas phase, 298.15 K, from a machine-learned potential, ±0.03 eV)

radical: anion; electron affinity (eV)
[CH2]C(=O)OC(O)C=CC(=O)c1ccc(OC)cc1: [CH2-]C(=O)OC(O)C=CC(=O)c1ccc(OC)cc1; 2.363
COc1ccc(C(O)C=CC(=O)[CH]Cl)cc1: COc1ccc(C(O)C=CC(=O)[CH-]Cl)cc1; 2.411
COc1ccc(C([O])C=CC(=O)CCl)cc1: COc1ccc(C([O-])C=CC(=O)CCl)cc1; 2.855
COc1ccc(C([O])C=CC(=O)C=O)cc1: COc1ccc(C([O-])C=CC(=O)C=O)cc1; 2.894